Conformers of CC(C)(COC(F)(F)F)[C@H]1CCO[C@@H]1/C=N/O, computed (isolated molecules, atoms numbered as in the SMILES, hydrogens last, from a machine-learned potential, ±0.1 kcal/mol)

{"conformer": "1", "shape": "C1-C2-C4-O5 -178°; C2-C4-O5-C6 -167°; C4-O5-C6-F7 -175°; C1-C2-C10-C11 -58°; O13-C14-C15-N16 123°", "relative_energy_kcal_per_mol": 0.00}
{"conformer": "2", "shape": "C1-C2-C4-O5 -64°; C2-C4-O5-C6 -175°; C4-O5-C6-F7 -60°; C1-C2-C10-C11 174°; O13-C14-C15-N16 122°", "relative_energy_kcal_per_mol": 0.56}
{"conformer": "3", "shape": "C1-C2-C4-O5 -63°; C2-C4-O5-C6 -177°; C4-O5-C6-F7 -60°; C1-C2-C10-C11 175°; O13-C14-C15-N16 -134°", "relative_energy_kcal_per_mol": 0.80}
{"conformer": "4", "shape": "C1-C2-C4-O5 174°; C2-C4-O5-C6 172°; C4-O5-C6-F7 -63°; C1-C2-C10-C11 -178°; O13-C14-C15-N16 122°", "relative_energy_kcal_per_mol": 1.43}
{"conformer": "5", "shape": "C1-C2-C4-O5 -61°; C2-C4-O5-C6 178°; C4-O5-C6-F7 179°; C1-C2-C10-C11 66°; O13-C14-C15-N16 -138°", "relative_energy_kcal_per_mol": 1.49}